**Reaction thermochemistry, calculated (isolated molecules, 298.15 K, ±0.9 kcal/mol)**

reaction	type	reaction enthalpy (kcal/mol)
COP(OC)OCc1ccncc1 + methane, C ⇌ trimethyl phosphite, COP(OC)OC + Cc1ccncc1	exchange of groups with methane	4.4
COP(OC)OCc1ccncc1 + nitric acid, O[N+](=O)[O-] ⇌ COP(OC)OCc1ccnc([N+](=O)[O-])c1 + water, O	nitration of the aromatic ring with nitric acid	-28.7
COP(OC)OCc1ccncc1 + nitric acid, O[N+](=O)[O-] ⇌ COP(OC)OCc1ccncc1[N+](=O)[O-] + water, O	nitration of the aromatic ring with nitric acid	-26.9
COP(OC)OCc1ccncc1 + chlorine, ClCl ⇌ COP(OC)OCc1ccnc(Cl)c1 + hydrogen chloride, Cl	chlorination of the aromatic ring	-30.9
O=C1OCC(Cc2ccccc2)C1CCO + nitric acid, O[N+](=O)[O-] ⇌ O=C1OCC(Cc2ccccc2[N+](=O)[O-])C1CCO + water, O	nitration of the aromatic ring with nitric acid	-27.3
O=C1OCC(Cc2ccccc2)C1CCO + methane, C ⇌ CC1C(=O)OCC1Cc1ccccc1 + ethanol, CCO	exchange of groups with methane	4.5
O=C1OCC(Cc2ccccc2)C1CCO + chlorine, ClCl ⇌ O=C1OCC(Cc2ccccc2Cl)C1CCO + hydrogen chloride, Cl	chlorination of the aromatic ring	-29.7
O=C1OCC(Cc2ccccc2)C1CCO + nitric acid, O[N+](=O)[O-] ⇌ O=C1OCC(Cc2ccc([N+](=O)[O-])cc2)C1CCO + water, O	nitration of the aromatic ring with nitric acid	-29.5